Bond lengths and angles, computed (isolated molecules, atoms numbered as in the SMILES, hydrogens last)

COC[C@@H]1CC[C@@H](CO)CC1:

{"bond": "C1-O2", "length_angstrom": 1.407}
{"bond": "O2-C3", "length_angstrom": 1.414}
{"bond": "C3-C4", "length_angstrom": 1.533}
{"bond": "C4-C5", "length_angstrom": 1.529}
{"bond": "C5-C6", "length_angstrom": 1.524}
{"bond": "C6-C7", "length_angstrom": 1.525}
{"bond": "C7-C8", "length_angstrom": 1.519}
{"bond": "C8-O9", "length_angstrom": 1.419}
{"bond": "C7-C10", "length_angstrom": 1.525}
{"bond": "C10-C11", "length_angstrom": 1.525}
{"bond": "C11-C4", "length_angstrom": 1.529}

{"angle": "C1-O2-C3", "value_degrees": 113.9}
{"angle": "O2-C3-C4", "value_degrees": 115.0}
{"angle": "C3-C4-C5", "value_degrees": 110.2}
{"angle": "C3-C4-C11", "value_degrees": 113.3}
{"angle": "C5-C4-C11", "value_degrees": 109.2}
{"angle": "C4-C5-C6", "value_degrees": 112.0}
{"angle": "C5-C6-C7", "value_degrees": 112.0}
{"angle": "C6-C7-C8", "value_degrees": 110.0}
{"angle": "C6-C7-C10", "value_degrees": 109.9}
{"angle": "C8-C7-C10", "value_degrees": 112.1}
{"angle": "C7-C8-O9", "value_degrees": 113.7}
{"angle": "C7-C10-C11", "value_degrees": 111.7}
{"angle": "C10-C11-C4", "value_degrees": 111.9}

NC(=O)[C@H]1CCC[C@@H](c2ccccc2)C1:

{"bond": "N1-C2", "length_angstrom": 1.360}
{"bond": "C2=O3", "length_angstrom": 1.217}
{"bond": "C2-C4", "length_angstrom": 1.516}
{"bond": "C4-C5", "length_angstrom": 1.529}
{"bond": "C5-C6", "length_angstrom": 1.524}
{"bond": "C6-C7", "length_angstrom": 1.524}
{"bond": "C7-C8", "length_angstrom": 1.531}
{"bond": "C8-C9", "length_angstrom": 1.508}
{"bond": "C9:C10", "length_angstrom": 1.394}
{"bond": "C10:C11", "length_angstrom": 1.392}
{"bond": "C11:C12", "length_angstrom": 1.389}
{"bond": "C12:C13", "length_angstrom": 1.392}
{"bond": "C13:C14", "length_angstrom": 1.389}
{"bond": "C8-C15", "length_angstrom": 1.530}
{"bond": "C15-C4", "length_angstrom": 1.531}
{"bond": "C14:C9", "length_angstrom": 1.397}

{"angle": "N1-C2-O3", "value_degrees": 122.0}
{"angle": "N1-C2-C4", "value_degrees": 115.8}
{"angle": "O3-C2-C4", "value_degrees": 122.1}
{"angle": "C2-C4-C5", "value_degrees": 109.9}
{"angle": "C2-C4-C15", "value_degrees": 109.1}
{"angle": "C5-C4-C15", "value_degrees": 110.6}
{"angle": "C4-C5-C6", "value_degrees": 111.1}
{"angle": "C5-C6-C7", "value_degrees": 111.2}
{"angle": "C6-C7-C8", "value_degrees": 111.1}
{"angle": "C7-C8-C9", "value_degrees": 112.1}
{"angle": "C7-C8-C15", "value_degrees": 110.1}
{"angle": "C9-C8-C15", "value_degrees": 111.6}
{"angle": "C8-C9-C10", "value_degrees": 120.6}
{"angle": "C8-C9-C14", "value_degrees": 121.1}

C#CN1CCO[C@H](C(C)C)C1:

{"bond": "C1#C2", "length_angstrom": 1.207}
{"bond": "C2-N3", "length_angstrom": 1.350}
{"bond": "N3-C4", "length_angstrom": 1.464}
{"bond": "C4-C5", "length_angstrom": 1.513}
{"bond": "C5-O6", "length_angstrom": 1.415}
{"bond": "O6-C7", "length_angstrom": 1.422}
{"bond": "C7-C8", "length_angstrom": 1.524}
{"bond": "C8-C9", "length_angstrom": 1.526}
{"bond": "C8-C10", "length_angstrom": 1.524}
{"bond": "C7-C11", "length_angstrom": 1.518}
{"bond": "C11-N3", "length_angstrom": 1.466}

{"angle": "C1-C2-N3", "value_degrees": 179.3}
{"angle": "C2-N3-C4", "value_degrees": 114.6}
{"angle": "C2-N3-C11", "value_degrees": 114.5}
{"angle": "C4-N3-C11", "value_degrees": 111.9}
{"angle": "N3-C4-C5", "value_degrees": 108.5}
{"angle": "C4-C5-O6", "value_degrees": 111.0}
{"angle": "C5-O6-C7", "value_degrees": 111.0}
{"angle": "O6-C7-C8", "value_degrees": 108.4}
{"angle": "O6-C7-C11", "value_degrees": 109.9}
{"angle": "C8-C7-C11", "value_degrees": 113.8}
{"angle": "C7-C8-C9", "value_degrees": 112.9}
{"angle": "C7-C8-C10", "value_degrees": 110.0}
{"angle": "C9-C8-C10", "value_degrees": 110.4}
{"angle": "C7-C11-N3", "value_degrees": 109.0}

C[Si](C)(C)/N=C/C=C\CC#N:

{"bond": "C1-Si2", "length_angstrom": 1.868}
{"bond": "Si2-C3", "length_angstrom": 1.860}
{"bond": "Si2-C4", "length_angstrom": 1.860}
{"bond": "Si2-N5", "length_angstrom": 1.752}
{"bond": "N5=C6", "length_angstrom": 1.274}
{"bond": "C6-C7", "length_angstrom": 1.468}
{"bond": "C7=C8", "length_angstrom": 1.341}
{"bond": "C8-C9", "length_angstrom": 1.505}
{"bond": "C9-C10", "length_angstrom": 1.463}
{"bond": "C10#N11", "length_angstrom": 1.156}

{"angle": "C1-Si2-C3", "value_degrees": 110.3}
{"angle": "C1-Si2-C4", "value_degrees": 110.3}
{"angle": "C1-Si2-N5", "value_degrees": 112.2}
{"angle": "C3-Si2-C4", "value_degrees": 111.0}
{"angle": "C3-Si2-N5", "value_degrees": 106.5}
{"angle": "C4-Si2-N5", "value_degrees": 106.3}
{"angle": "Si2-N5-C6", "value_degrees": 124.0}
{"angle": "N5-C6-C7", "value_degrees": 123.8}
{"angle": "C6-C7-C8", "value_degrees": 126.1}
{"angle": "C7-C8-C9", "value_degrees": 125.1}
{"angle": "C8-C9-C10", "value_degrees": 111.8}
{"angle": "C9-C10-N11", "value_degrees": 179.3}

C[Si](C)(C)/N=C\C=C\CC#N:

{"bond": "C1-Si2", "length_angstrom": 1.858}
{"bond": "Si2-C3", "length_angstrom": 1.867}
{"bond": "Si2-C4", "length_angstrom": 1.867}
{"bond": "Si2-N5", "length_angstrom": 1.753}
{"bond": "N5=C6", "length_angstrom": 1.268}
{"bond": "C6-C7", "length_angstrom": 1.469}
{"bond": "C7=C8", "length_angstrom": 1.336}
{"bond": "C8-C9", "length_angstrom": 1.502}
{"bond": "C9-C10", "length_angstrom": 1.462}
{"bond": "C10#N11", "length_angstrom": 1.156}

{"angle": "C1-Si2-C3", "value_degrees": 109.7}
{"angle": "C1-Si2-C4", "value_degrees": 109.7}
{"angle": "C1-Si2-N5", "value_degrees": 106.0}
{"angle": "C3-Si2-C4", "value_degrees": 111.0}
{"angle": "C3-Si2-N5", "value_degrees": 110.2}
{"angle": "C4-Si2-N5", "value_degrees": 110.2}
{"angle": "Si2-N5-C6", "value_degrees": 129.4}
{"angle": "N5-C6-C7", "value_degrees": 127.3}
{"angle": "C6-C7-C8", "value_degrees": 121.2}
{"angle": "C7-C8-C9", "value_degrees": 125.3}
{"angle": "C8-C9-C10", "value_degrees": 112.9}
{"angle": "C9-C10-N11", "value_degrees": 178.3}